Molecules relaxed and distorted, computed positions (Å). Atoms in the order of the SMILES, hydrogens last

O=C(O)C[C@@H]1C[C@@H]1C(F)(F)F:

2.434 eV higher:
18
positions
O 0.792 2.107 1.896
C 0.448 0.971 2.087
O 0.142 0.499 3.312
C 0.313 -0.101 1.040
C 0.550 0.451 -0.337
C -0.629 0.687 -0.997
C 0.155 -0.288 -1.586
C -0.515 -1.618 -1.548
F -0.981 -1.954 -2.758
F 0.331 -2.589 -1.175
F -1.555 -1.666 -0.704
H 0.262 1.235 3.925
H 1.032 -0.886 1.284
H -0.672 -0.551 1.143
H 1.475 1.003 -0.430
H -0.442 1.843 -1.768
H -1.581 0.813 -0.782
H 0.833 -0.218 -2.424

Relaxed:
18
positions
O 0.792 2.107 1.896
C 0.448 0.971 2.087
O 0.142 0.499 3.312
C 0.313 -0.101 1.040
C 0.550 0.451 -0.337
C -0.586 0.954 -1.175
C 0.155 -0.288 -1.586
C -0.515 -1.618 -1.548
F -0.981 -1.954 -2.758
F 0.331 -2.589 -1.175
F -1.555 -1.666 -0.704
H 0.262 1.235 3.925
H 1.032 -0.886 1.284
H -0.672 -0.551 1.143
H 1.475 1.003 -0.430
H -0.442 1.843 -1.768
H -1.581 0.813 -0.782
H 0.833 -0.218 -2.424

CC(=O)O[C@@H](NCN)C(=O)O:

4.121 eV higher:
21
positions
C 2.218 1.969 -1.828
C 1.251 1.135 -1.397
O 0.524 0.211 -2.032
O 1.017 1.242 -0.081
C 0.270 0.086 0.526
N -1.060 0.228 -0.007
C -2.076 -0.182 1.026
N -1.906 -1.555 1.285
C 1.009 -1.143 0.168
O 2.254 -1.301 -0.084
O 0.295 -2.341 0.519
H 3.236 1.763 -1.637
H 2.132 3.003 -1.413
H 2.207 2.200 -2.820
H 0.154 0.201 1.572
H -1.082 -0.303 -0.894
H -2.942 0.069 0.513
H -2.054 0.433 1.938
H -2.790 -2.083 0.729
H -2.618 -1.679 2.308
H -0.525 -2.126 0.995

Relaxed:
21
positions
C 2.270 2.096 -1.823
C 1.265 1.089 -1.367
O 0.681 0.307 -2.073
O 1.085 1.154 -0.030
C 0.302 0.097 0.513
N -1.050 0.136 0.047
C -2.098 -0.168 0.972
N -2.140 -1.589 1.381
C 1.081 -1.229 0.331
O 2.223 -1.258 -0.035
O 0.413 -2.321 0.686
H 3.256 1.749 -1.518
H 2.088 3.057 -1.347
H 2.231 2.185 -2.902
H 0.287 0.297 1.586
H -1.156 -0.250 -0.878
H -3.040 0.143 0.522
H -1.942 0.424 1.872
H -2.733 -2.124 0.761
H -2.516 -1.691 2.314
H -0.504 -2.105 0.993

C#C/C=C/[C@@H]1C[C@H]1C#C:

0.305 eV higher:
17
positions
C -1.483 -2.909 2.965
C -1.293 -2.098 2.078
C -1.144 -1.144 1.044
C -0.238 -0.191 1.092
C -0.082 0.803 -0.032
C -0.583 0.586 -1.388
C 0.894 0.503 -1.196
C 1.776 1.484 -1.660
C 2.537 2.357 -2.068
H -1.585 -3.677 3.740
H -1.863 -1.264 0.208
H 0.417 -0.143 1.899
H 0.028 1.845 0.332
H -0.930 1.475 -1.932
H -1.118 -0.284 -1.615
H 1.284 -0.555 -1.137
H 3.191 3.115 -2.416

Relaxed:
17
positions
C -1.442 -2.930 2.961
C -1.306 -2.106 2.089
C -1.169 -1.146 1.045
C -0.246 -0.174 1.064
C -0.045 0.817 -0.012
C -0.577 0.614 -1.393
C 0.909 0.476 -1.151
C 1.806 1.485 -1.641
C 2.548 2.344 -2.047
H -1.555 -3.650 3.733
H -1.859 -1.229 0.215
H 0.417 -0.103 1.917
H 0.033 1.844 0.318
H -0.900 1.487 -1.937
H -1.116 -0.294 -1.612
H 1.296 -0.533 -1.142
H 3.205 3.096 -2.409

CP(C)[C@@H]1C(=O)NC(=O)[C@@H]1C(=O)O:

Relaxed:
23
positions
C -1.302 -1.412 0.803
P 0.453 -1.395 0.271
C 1.278 -1.671 1.884
C 0.781 0.449 0.086
C 0.024 1.278 1.099
O 0.150 1.279 2.299
N -0.898 2.048 0.409
C -0.777 2.001 -0.964
O -1.438 2.621 -1.752
C 0.382 1.060 -1.278
C -0.032 0.048 -2.320
O -1.111 -0.478 -2.367
O 0.967 -0.217 -3.174
H -1.565 -2.445 1.028
H -1.477 -0.805 1.691
H -1.933 -1.075 -0.017
H 1.065 -2.695 2.190
H 0.932 -0.980 2.651
H 2.356 -1.576 1.765
H 1.849 0.553 0.272
H -1.549 2.658 0.876
H 1.196 1.663 -1.680
H 0.647 -0.909 -3.768

0.972 eV higher:
23
positions
C -1.302 -1.412 0.803
P 0.453 -1.395 0.271
C 1.278 -1.671 1.884
C 0.568 0.427 0.048
C 0.024 1.278 1.099
O 0.150 1.279 2.299
N -0.898 2.048 0.409
C -0.777 2.001 -0.964
O -1.438 2.621 -1.752
C 0.382 1.060 -1.278
C -0.032 0.048 -2.320
O -1.111 -0.478 -2.367
O 0.967 -0.217 -3.174
H -1.565 -2.445 1.028
H -1.477 -0.805 1.691
H -1.933 -1.075 -0.017
H 1.065 -2.695 2.190
H 0.932 -0.980 2.651
H 2.356 -1.576 1.765
H 1.849 0.553 0.272
H -1.549 2.658 0.876
H 1.196 1.663 -1.680
H 0.647 -0.909 -3.768

COC(=O)C[C@@H](Br)C(=O)OC:

Relaxed:
20
positions
C -1.927 -2.761 -1.252
O -0.791 -2.539 -0.406
C -0.713 -1.310 0.109
O -1.523 -0.439 -0.093
C 0.507 -1.157 0.980
C 0.662 0.285 1.402
Br 2.180 0.448 2.616
C 0.941 1.186 0.220
O 1.417 0.803 -0.818
O 0.604 2.447 0.483
C 0.869 3.364 -0.586
H -1.913 -2.064 -2.086
H -1.834 -3.781 -1.601
H -2.847 -2.627 -0.689
H 1.381 -1.491 0.427
H 0.397 -1.800 1.853
H -0.196 0.654 1.952
H 0.308 3.076 -1.470
H 0.548 4.332 -0.222
H 1.931 3.370 -0.818

0.246 eV higher:
20
positions
C -1.927 -2.761 -1.252
O -0.791 -2.539 -0.406
C -0.713 -1.310 0.109
O -1.523 -0.439 -0.093
C 0.577 -1.184 0.935
C 0.662 0.285 1.402
Br 2.180 0.448 2.616
C 0.941 1.186 0.220
O 1.417 0.803 -0.818
O 0.604 2.447 0.483
C 0.869 3.364 -0.586
H -1.913 -2.064 -2.086
H -1.834 -3.781 -1.601
H -2.847 -2.627 -0.689
H 1.381 -1.491 0.427
H 0.397 -1.800 1.853
H -0.196 0.654 1.952
H 0.308 3.076 -1.470
H 0.548 4.332 -0.222
H 1.931 3.370 -0.818

O=C(CC(F)F)O/N=C/c1ccc(F)cc1:

0.315 eV higher:
24
positions
O -1.466 -2.604 -0.278
C -0.435 -2.627 0.370
C 0.126 -3.820 1.061
C -0.971 -4.735 1.571
F -1.587 -4.126 2.630
F -0.417 -5.869 2.018
O 0.369 -1.535 0.527
N -0.106 -0.368 -0.173
C 0.642 0.637 0.145
C 0.430 1.924 -0.457
C -0.605 2.153 -1.368
C -0.789 3.411 -1.881
C 0.056 4.419 -1.492
F -0.089 5.625 -2.075
C 1.125 4.187 -0.588
C 1.267 2.907 -0.042
H 0.756 -3.530 1.869
H 0.737 -4.354 0.324
H -1.718 -4.978 0.777
H 1.444 0.463 0.881
H -1.259 1.324 -1.600
H -1.548 3.624 -2.645
H 1.796 5.041 -0.307
H 2.087 2.765 0.660

Relaxed:
24
positions
O -1.469 -2.621 -0.283
C -0.461 -2.612 0.358
C 0.133 -3.809 1.058
C -0.954 -4.723 1.559
F -1.599 -4.134 2.597
F -0.392 -5.865 2.032
O 0.350 -1.537 0.553
N -0.092 -0.392 -0.156
C 0.656 0.592 0.163
C 0.438 1.910 -0.429
C -0.591 2.144 -1.349
C -0.767 3.405 -1.892
C 0.093 4.423 -1.506
F -0.079 5.642 -2.033
C 1.118 4.227 -0.602
C 1.284 2.956 -0.063
H 0.768 -3.508 1.888
H 0.742 -4.351 0.335
H -1.690 -4.981 0.803
H 1.465 0.469 0.880
H -1.244 1.330 -1.630
H -1.552 3.611 -2.602
H 1.763 5.049 -0.331
H 2.079 2.778 0.648

CC(C)CSC(=O)CC1CCC1:

Relaxed:
30
positions
C 1.969 -0.151 -1.624
C 1.215 -1.005 -2.632
C 1.307 -2.484 -2.278
C -0.237 -0.554 -2.793
S -1.248 -0.720 -1.302
C -1.188 0.943 -0.683
O -0.616 1.848 -1.242
C -1.887 1.104 0.646
C -0.860 1.277 1.753
C -1.356 1.373 3.211
C -0.109 0.568 3.634
C -0.002 0.063 2.179
H 1.935 0.903 -1.894
H 1.530 -0.256 -0.631
H 3.012 -0.464 -1.564
H 1.672 -0.860 -3.616
H 0.771 -3.102 -3.000
H 2.346 -2.811 -2.256
H 0.877 -2.668 -1.292
H -0.738 -1.148 -3.557
H -0.294 0.499 -3.070
H -2.520 1.990 0.577
H -2.517 0.237 0.852
H -0.214 2.124 1.518
H -1.506 2.363 3.636
H -2.265 0.784 3.345
H -0.223 -0.172 4.423
H 0.719 1.229 3.883
H -0.557 -0.867 2.042
H 0.987 -0.047 1.740

11.724 eV higher:
30
positions
C 2.034 -0.192 -1.555
C 1.276 -1.047 -2.519
C 1.338 -2.329 -2.368
C -0.018 -0.552 -2.889
S -1.206 -0.777 -1.444
C -1.308 1.048 -0.761
O -0.524 1.909 -1.281
C -1.971 1.218 0.590
C -0.754 1.136 1.696
C -1.488 1.467 3.176
C -0.180 0.567 3.715
C -0.075 0.156 2.277
H 1.995 1.001 -1.779
H 1.469 -0.157 -0.804
H 3.019 -0.478 -1.603
H 1.753 -1.069 -3.615
H 0.637 -3.088 -2.930
H 2.434 -2.735 -2.256
H 0.781 -2.802 -1.253
H -0.834 -0.990 -3.517
H -0.337 0.281 -2.839
H -2.591 2.060 0.514
H -2.395 0.347 0.902
H -0.370 2.239 1.475
H -1.441 2.321 3.596
H -2.321 0.676 3.503
H -0.513 -0.056 4.309
H 0.779 1.212 3.760
H -0.628 -0.905 2.004
H 1.204 -0.138 1.773